Calculated torsional profiles (isolated molecules, the rest relaxed at each angle, atoms numbered as in the SMILES, hydrogens last, ±0.1 kcal/mol)

C[P@@H]c1ccco1:

C1-P2-C3-C4 angle (degrees): torsional energy (kcal/mol)
0: 1.6
15: 1.8
30: 2.0
45: 2.0
60: 1.9
75: 1.6
90: 1.4
105: 1.4
120: 1.7
135: 2.2
150: 2.7
165: 2.9
180: 2.1
195: 1.1
210: 0.3
225: 0.0
240: 0.1
255: 0.5
270: 1.4
285: 2.3
300: 2.8
315: 2.5
330: 2.0
345: 1.6

C#CCC(=O)O:

C2-C3-C4-O5 angle (degrees): torsional energy (kcal/mol)
0: 0.0
15: 0.1
30: 0.4
45: 0.7
60: 0.9
75: 0.8
90: 0.6
105: 0.4
120: 0.3
135: 0.3
150: 0.4
165: 0.5
180: 0.6
195: 0.5
210: 0.4
225: 0.3
240: 0.3
255: 0.4
270: 0.6
285: 0.8
300: 0.9
315: 0.7
330: 0.4
345: 0.1

NC[C@@H](F)Br:

N1-C2-C3-F4 angle (degrees): torsional energy (kcal/mol)
0: 5.7
15: 4.9
30: 2.9
45: 1.1
60: 0.3
75: 1.0
90: 2.7
105: 4.4
120: 5.0
135: 4.2
150: 2.5
165: 1.0
180: 0.7
195: 1.6
210: 3.4
225: 5.1
240: 5.5
255: 4.5
270: 2.6
285: 0.8
300: 0.0
315: 0.6
330: 2.5
345: 4.6

CC(=O)O[C@@H]1C=CC1:

C2-O4-C5-C6 angle (degrees): torsional energy (kcal/mol)
0: 4.4
15: 4.4
30: 3.8
45: 3.1
60: 3.2
75: 4.2
90: 5.7
105: 6.6
120: 5.7
135: 3.5
150: 1.4
165: 0.2
180: 0.1
195: 0.5
210: 0.9
225: 1.1
240: 1.1
255: 0.7
270: 0.3
285: 0.0
300: 0.4
315: 1.5
330: 2.9
345: 3.9

O=Cc1cccc2ccccc12:

O1-C2-C3-C4 angle (degrees): torsional energy (kcal/mol)
0: 1.8
15: 1.9
30: 2.4
45: 3.5
60: 4.9
75: 6.3
90: 7.1
105: 6.6
120: 4.8
135: 2.8
150: 1.3
165: 0.3
180: 0.0
195: 0.3
210: 1.3
225: 2.8
240: 4.8
255: 6.6
270: 7.1
285: 6.3
300: 4.9
315: 3.5
330: 2.4
345: 1.9